Reaction enthalpies from bond strengths (calculated, gas phase, 298.15 K, bond dissociation enthalpies in kJ/mol, from a machine-learned potential, ±2 kJ/mol)

C#CCC(C)CCO + hydrogen chloride, Cl → CC(CCl)CCO + acetylene, C#C: ΔH 42 kJ/mol
  broken: C-C in C#CCC(C)CCO 528, Cl-H in hydrogen chloride, Cl 431
  formed: C-Cl in CC(CCl)CCO 360, C-H in acetylene, C#C 557

O=c1ccoc(-c2ccccc2)c1 + hydrogen, [H][H] → benzene, c1ccccc1 + O=c1ccocc1: ΔH -7 kJ/mol
  broken: C-C in O=c1ccoc(-c2ccccc2)c1 501, H-H in hydrogen, [H][H] 435
  formed: C-H in benzene, c1ccccc1 471, C-H in O=c1ccocc1 472